Computed bond dissociation enthalpies (gas phase, 298.15 K, machine-learned potential, ±0.4 kcal/mol)

CSCC(C)(C)F

{"bond": "C-S", "radicals_formed": "[CH3] + CC(C)(F)C[S]", "bond_dissociation_enthalpy_kcal_per_mol": 73.0}
{"bond": "C-S", "radicals_formed": "C[S] + [CH2]C(C)(C)F", "bond_dissociation_enthalpy_kcal_per_mol": 73.9}
{"bond": "C-C", "radicals_formed": "[CH2]SC + C[C](C)F", "bond_dissociation_enthalpy_kcal_per_mol": 82.0}
{"bond": "C-C", "radicals_formed": "CSC[C](C)F + [CH3]", "bond_dissociation_enthalpy_kcal_per_mol": 89.3}
{"bond": "C-F", "radicals_formed": "CSC[C](C)C + [F]", "bond_dissociation_enthalpy_kcal_per_mol": 114.6}
{"bond": "C-H", "radicals_formed": "[CH2]SCC(C)(C)F + [H]", "bond_dissociation_enthalpy_kcal_per_mol": 93.9}
{"bond": "C-H", "radicals_formed": "CS[CH]C(C)(C)F + [H]", "bond_dissociation_enthalpy_kcal_per_mol": 93.2}
{"bond": "C-H", "radicals_formed": "[CH2]C(C)(F)CSC + [H]", "bond_dissociation_enthalpy_kcal_per_mol": 103.4}

CSCC(C)(C)N(C)C

{"bond": "C-S", "radicals_formed": "[CH3] + CN(C)C(C)(C)C[S]", "bond_dissociation_enthalpy_kcal_per_mol": 72.4}
{"bond": "C-S", "radicals_formed": "C[S] + [CH2]C(C)(C)N(C)C", "bond_dissociation_enthalpy_kcal_per_mol": 72.4}
{"bond": "C-C", "radicals_formed": "[CH2]SC + C[C](C)N(C)C", "bond_dissociation_enthalpy_kcal_per_mol": 72.1}
{"bond": "C-C", "radicals_formed": "CSC[C](C)N(C)C + [CH3]", "bond_dissociation_enthalpy_kcal_per_mol": 77.9}
{"bond": "C-N", "radicals_formed": "CSC[C](C)C + C[N]C", "bond_dissociation_enthalpy_kcal_per_mol": 72.6}
{"bond": "C-N", "radicals_formed": "C[N]C(C)(C)CSC + [CH3]", "bond_dissociation_enthalpy_kcal_per_mol": 75.6}
{"bond": "C-H", "radicals_formed": "[CH2]SCC(C)(C)N(C)C + [H]", "bond_dissociation_enthalpy_kcal_per_mol": 93.2}
{"bond": "C-H", "radicals_formed": "CS[CH]C(C)(C)N(C)C + [H]", "bond_dissociation_enthalpy_kcal_per_mol": 91.2}
{"bond": "C-H", "radicals_formed": "[CH2]C(C)(CSC)N(C)C + [H]", "bond_dissociation_enthalpy_kcal_per_mol": 101.7}
{"bond": "C-H", "radicals_formed": "[CH2]N(C)C(C)(C)CSC + [H]", "bond_dissociation_enthalpy_kcal_per_mol": 91.9}

CSCC(C)(C)O

{"bond": "C-S", "radicals_formed": "[CH3] + CC(C)(O)C[S]", "bond_dissociation_enthalpy_kcal_per_mol": 72.6}
{"bond": "C-S", "radicals_formed": "C[S] + [CH2]C(C)(C)O", "bond_dissociation_enthalpy_kcal_per_mol": 74.7}
{"bond": "C-C", "radicals_formed": "[CH2]SC + C[C](C)O", "bond_dissociation_enthalpy_kcal_per_mol": 79.1}
{"bond": "C-C", "radicals_formed": "CSC[C](C)O + [CH3]", "bond_dissociation_enthalpy_kcal_per_mol": 83.8}
{"bond": "C-O", "radicals_formed": "CSC[C](C)C + [OH]", "bond_dissociation_enthalpy_kcal_per_mol": 95.7}
{"bond": "C-H", "radicals_formed": "[CH2]SCC(C)(C)O + [H]", "bond_dissociation_enthalpy_kcal_per_mol": 93.4}
{"bond": "C-H", "radicals_formed": "CS[CH]C(C)(C)O + [H]", "bond_dissociation_enthalpy_kcal_per_mol": 94.1}
{"bond": "C-H", "radicals_formed": "[CH2]C(C)(O)CSC + [H]", "bond_dissociation_enthalpy_kcal_per_mol": 102.5}
{"bond": "O-H", "radicals_formed": "CSCC(C)(C)[O] + [H]", "bond_dissociation_enthalpy_kcal_per_mol": 107.1}

CSCC(C)(C)[N+](=O)[O-]

{"bond": "C-S", "radicals_formed": "[CH3] + CC(C)(C[S])[N+](=O)[O-]", "bond_dissociation_enthalpy_kcal_per_mol": 74.0}
{"bond": "C-S", "radicals_formed": "C[S] + [CH2]C(C)(C)[N+](=O)[O-]", "bond_dissociation_enthalpy_kcal_per_mol": 73.9}
{"bond": "C-C", "radicals_formed": "[CH2]SC + C[C](C)[N+](=O)[O-]", "bond_dissociation_enthalpy_kcal_per_mol": 75.8}
{"bond": "C-C", "radicals_formed": "CSC[C](C)[N+](=O)[O-] + [CH3]", "bond_dissociation_enthalpy_kcal_per_mol": 83.1}
{"bond": "C-H", "radicals_formed": "[CH2]SCC(C)(C)[N+](=O)[O-] + [H]", "bond_dissociation_enthalpy_kcal_per_mol": 94.5}
{"bond": "C-H", "radicals_formed": "CS[CH]C(C)(C)[N+](=O)[O-] + [H]", "bond_dissociation_enthalpy_kcal_per_mol": 92.8}
{"bond": "C-H", "radicals_formed": "[CH2]C(C)(CSC)[N+](=O)[O-] + [H]", "bond_dissociation_enthalpy_kcal_per_mol": 102.9}
{"bond": "C-N", "radicals_formed": "CSC[C](C)C + O=[N+][O-]", "bond_dissociation_enthalpy_kcal_per_mol": 60.4}

C#CC(C)CC

{"bond": "C-C", "radicals_formed": "[C]#C + C[CH]CC", "bond_dissociation_enthalpy_kcal_per_mol": 123.8}
{"bond": "C-C", "radicals_formed": "C#C[CH]CC + [CH3]", "bond_dissociation_enthalpy_kcal_per_mol": 78.6}
{"bond": "C-C", "radicals_formed": "C#C[CH]C + [CH2]C", "bond_dissociation_enthalpy_kcal_per_mol": 77.3}
{"bond": "C-C", "radicals_formed": "C#CC([CH2])C + [CH3]", "bond_dissociation_enthalpy_kcal_per_mol": 91.0}
{"bond": "C-H", "radicals_formed": "[C]#CC(C)CC + [H]", "bond_dissociation_enthalpy_kcal_per_mol": 133.0}
{"bond": "C-H", "radicals_formed": "C#C[C](C)CC + [H]", "bond_dissociation_enthalpy_kcal_per_mol": 86.9}
{"bond": "C-H", "radicals_formed": "C#CC([CH2])CC + [H]", "bond_dissociation_enthalpy_kcal_per_mol": 102.6}
{"bond": "C-H", "radicals_formed": "C#CC(C)[CH]C + [H]", "bond_dissociation_enthalpy_kcal_per_mol": 100.0}
{"bond": "C-H", "radicals_formed": "C#CC(C)C[CH2] + [H]", "bond_dissociation_enthalpy_kcal_per_mol": 101.6}

C=CCC(C)CC

{"bond": "C-C", "radicals_formed": "[CH]=C + [CH2]C(C)CC", "bond_dissociation_enthalpy_kcal_per_mol": 100.5}
{"bond": "C-C", "radicals_formed": "[CH2]C=C + C[CH]CC", "bond_dissociation_enthalpy_kcal_per_mol": 73.0}
{"bond": "C-C", "radicals_formed": "C=CC[CH]CC + [CH3]", "bond_dissociation_enthalpy_kcal_per_mol": 88.5}
{"bond": "C-C", "radicals_formed": "C=CC[CH]C + [CH2]C", "bond_dissociation_enthalpy_kcal_per_mol": 87.3}
{"bond": "C-C", "radicals_formed": "[CH2]C(C)CC=C + [CH3]", "bond_dissociation_enthalpy_kcal_per_mol": 89.2}
{"bond": "C-H", "radicals_formed": "[CH]=CCC(C)CC + [H]", "bond_dissociation_enthalpy_kcal_per_mol": 111.1}
{"bond": "C-H", "radicals_formed": "C=[C]CC(C)CC + [H]", "bond_dissociation_enthalpy_kcal_per_mol": 107.6}
{"bond": "C-H", "radicals_formed": "C=C[CH]C(C)CC + [H]", "bond_dissociation_enthalpy_kcal_per_mol": 85.1}
{"bond": "C-H", "radicals_formed": "C=CC[C](C)CC + [H]", "bond_dissociation_enthalpy_kcal_per_mol": 97.3}
{"bond": "C-H", "radicals_formed": "[CH2]C(CC)CC=C + [H]", "bond_dissociation_enthalpy_kcal_per_mol": 101.6}
{"bond": "C-H", "radicals_formed": "C=CCC(C)[CH]C + [H]", "bond_dissociation_enthalpy_kcal_per_mol": 98.8}
{"bond": "C-H", "radicals_formed": "[CH2]CC(C)CC=C + [H]", "bond_dissociation_enthalpy_kcal_per_mol": 101.2}